**Calculated conformers (isolated molecules, atoms numbered as in the SMILES, hydrogens last, ±0.1 kcal/mol)**

CC(C)c1cccc(NC(=O)CC#N)c1

| conformer | shape | relative energy (kcal/mol) |
| --- | --- | --- |
| 1 | C1-C2-C4-C5 122°; C7-C8-N9-C10 -180°; C8-N9-C10-O11 0°; N9-C10-C12-C13 0° | 0.00 |
| 2 | C1-C2-C4-C5 -61°; C7-C8-N9-C10 -3°; C8-N9-C10-O11 1°; N9-C10-C12-C13 0° | 0.27 |
| 3 | C1-C2-C4-C5 124°; C7-C8-N9-C10 3°; C8-N9-C10-O11 0°; N9-C10-C12-C13 0° | 0.31 |

C=C[C@@H](O)C[C@@H](C=C)[S@](C)=O

| conformer | shape | relative energy (kcal/mol) |
| --- | --- | --- |
| 1 | C1-C2-C3-O4 2°; C2-C3-O4-H16 -155°; C2-C3-C5-C6 -168°; C3-C5-C6-C7 -176°; C5-C6-C7-C8 39°; hydrogen bond O4-H···O11 1.92 Å | 0.00 |
| 2 | C1-C2-C3-O4 -5°; C2-C3-O4-H16 147°; C2-C3-C5-C6 -71°; C3-C5-C6-C7 134°; C5-C6-C7-C8 39°; hydrogen bond O4-H···O11 1.84 Å | 0.14 |
| 3 | C1-C2-C3-O4 -3°; C2-C3-O4-H16 73°; C2-C3-C5-C6 -51°; C3-C5-C6-C7 160°; C5-C6-C7-C8 35°; hydrogen bond O4-H···O11 1.78 Å | 0.56 |
| 4 | C1-C2-C3-O4 0°; C2-C3-O4-H16 -162°; C2-C3-C5-C6 162°; C3-C5-C6-C7 -69°; C5-C6-C7-C8 -7°; hydrogen bond O4-H···O11 1.78 Å | 0.70 |
| 5 | C1-C2-C3-O4 120°; C2-C3-O4-H16 -54°; C2-C3-C5-C6 64°; C3-C5-C6-C7 67°; C5-C6-C7-C8 -126° | 1.27 |

CC(=O)Nc1cocc1C(C)(C)C

| conformer | shape | relative energy (kcal/mol) |
| --- | --- | --- |
| 1 | C1-C2-N4-C5 -179°; C2-N4-C5-C6 0°; C8-C9-C10-C11 119° | 0.00 |
| 2 | C1-C2-N4-C5 -177°; C2-N4-C5-C6 -2°; C8-C9-C10-C11 0° | 0.04 |
| 3 | C1-C2-N4-C5 -6°; C2-N4-C5-C6 81°; C8-C9-C10-C11 0° | 1.84 |
| 4 | C1-C2-N4-C5 177°; C2-N4-C5-C6 85°; C8-C9-C10-C11 123° | 2.68 |
| 5 | C1-C2-N4-C5 0°; C2-N4-C5-C6 0°; C8-C9-C10-C11 0° | 3.74 |

C=C/C(CC(=C)C)=N\O

| conformer | shape | relative energy (kcal/mol) |
| --- | --- | --- |
| 1 | C1-C2-C3-C4 -3°; C2-C3-C4-C5 -70°; C3-C4-C5-C6 132°; C3-N8-O9-H20 -180° | 0.00 |
| 2 | C1-C2-C3-C4 3°; C2-C3-C4-C5 -76°; C3-C4-C5-C6 -12°; C3-N8-O9-H20 -179° | 0.69 |
| 3 | C1-C2-C3-C4 5°; C2-C3-C4-C5 92°; C3-C4-C5-C6 115°; C3-N8-O9-H20 -179° | 2.13 |
| 4 | C1-C2-C3-C4 -178°; C2-C3-C4-C5 -64°; C3-C4-C5-C6 120°; C3-N8-O9-H20 -180° | 2.40 |

Sc1cc(-c2ccncc2)no1

| conformer | shape | relative energy (kcal/mol) |
| --- | --- | --- |
| 1 | H13-S1-C2-C3 180°; C3-C4-C5-C6 180° | 0.00 |
| 2 | H13-S1-C2-C3 -1°; C3-C4-C5-C6 0° | 0.72 |

CCC[C@@](N)(C#N)OC(C)=O

| conformer | shape | relative energy (kcal/mol) |
| --- | --- | --- |
| 1 | C1-C2-C3-C4 -179°; C2-C3-C4-N5 -61°; C3-C4-N5-H19 -177°; C3-C4-O8-C9 -179°; C4-O8-C9-C10 180°; hydrogen bond N5-H···O11 2.24 Å | 0.00 |
| 2 | C1-C2-C3-C4 176°; C2-C3-C4-N5 176°; C3-C4-N5-H19 -62°; C3-C4-O8-C9 66°; C4-O8-C9-C10 -180°; hydrogen bond N5-H···O11 2.29 Å | 0.69 |
| 3 | C1-C2-C3-C4 -176°; C2-C3-C4-N5 -64°; C3-C4-N5-H19 168°; C3-C4-O8-C9 179°; C4-O8-C9-C10 -179°; hydrogen bond N5-H···O11 2.23 Å | 0.89 |
| 4 | C1-C2-C3-C4 -69°; C2-C3-C4-N5 -168°; C3-C4-N5-H19 -176°; C3-C4-O8-C9 -179°; C4-O8-C9-C10 178°; hydrogen bond N5-H···O11 2.23 Å | 1.65 |
| 5 | C1-C2-C3-C4 -72°; C2-C3-C4-N5 -173°; C3-C4-N5-H19 176°; C3-C4-O8-C9 67°; C4-O8-C9-C10 -179°; hydrogen bond N5-H···O11 2.27 Å | 2.16 |